Geometry and vibrations, computed (isolated molecules, Å, at the energy minimum)

**CC(C)(C)Sc1nncc(SCC(=O)NC2CC2)c1Cl, C13H18ClN3OS2**

Vibrational wavenumbers, cm⁻¹: 10, 21, 42, 48, 61, 74, 79, 102, 114, 137, 174, 180, 203, 209, 224, 240, 257, 273, 280, 289, 316, 343, 365, 379, 393, 400, 402, 442, 465, 492, 505, 528, 538, 560, 600, 616, 650, 757, 770, 777, 777, 828, 831, 834, 859, 905, 908, 926, 952, 953, 973, 1017, 1028, 1049, 1052, 1054, 1061, 1079, 1109, 1128, 1154, 1198, 1198, 1206, 1208, 1224, 1241, 1258, 1259, 1260, 1288, 1301, 1398, 1399, 1403, 1405, 1426, 1459, 1470, 1476, 1492, 1496, 1501, 1512, 1513, 1518, 1530, 1545, 1566, 1753, 3030, 3031, 3035, 3075, 3103, 3106, 3114, 3117, 3141, 3144, 3152, 3153, 3155, 3173, 3204, 3233, 3250, 3602
Zero-point energy: 187.4 kcal/mol
Entropy at 298.15 K (vibrations below 60 cm^-1 counted as 60): 641.7 J/(mol K)
Rotational constants (GHz): 0.443, 0.188, 0.171

38
C13H18ClN3OS2
C -1.027 0.540 3.932
C -1.875 0.495 2.668
C -3.268 1.055 2.959
C -1.997 -0.919 2.113
S -1.260 1.673 1.394
C 0.305 1.082 0.881
N 0.878 0.053 1.499
N 2.052 -0.419 1.072
C 2.643 0.130 0.026
C 2.112 1.218 -0.689
S 2.885 1.885 -2.120
C 3.441 0.348 -2.902
C 2.382 -0.747 -3.001
O 2.713 -1.914 -2.922
N 1.107 -0.329 -3.173
C -0.002 -1.230 -3.118
C -0.298 -1.896 -1.810
C -1.191 -0.795 -2.314
C 0.915 1.718 -0.222
Cl 0.141 3.041 -0.993
H -0.968 1.557 4.320
H -0.024 0.169 3.744
H -1.497 -0.090 4.690
H -3.899 1.030 2.071
H -3.216 2.081 3.324
H -3.735 0.441 3.730
H -2.495 -1.542 2.858
H -1.020 -1.346 1.904
H -2.595 -0.928 1.202
H 3.580 -0.323 -0.263
H 3.752 0.649 -3.903
H 4.303 -0.079 -2.398
H 0.931 0.662 -3.205
H -0.177 -1.801 -4.018
H -0.662 -2.911 -1.842
H 0.365 -1.669 -0.988
H -2.169 -1.052 -2.689
H -1.130 0.163 -1.815

**CC(C)(C)c1[nH]c(OC(F)(F)F)cc1F, C9H11F4NO**

Vibrational wavenumbers, cm⁻¹: 18, 30, 55, 78, 127, 153, 242, 244, 253, 281, 296, 302, 312, 334, 355, 376, 402, 425, 444, 461, 536, 546, 610, 639, 641, 666, 692, 722, 785, 808, 855, 912, 946, 958, 967, 1039, 1052, 1060, 1105, 1166, 1211, 1229, 1249, 1254, 1267, 1296, 1308, 1349, 1400, 1402, 1430, 1484, 1486, 1495, 1498, 1509, 1514, 1516, 1532, 1568, 1659, 3024, 3030, 3034, 3097, 3107, 3108, 3114, 3123, 3127, 3286, 3683
Zero-point energy: 123.3 kcal/mol
Entropy at 298.15 K (vibrations below 60 cm^-1 counted as 60): 503.6 J/(mol K)
Rotational constants (GHz): 1.207, 0.319, 0.284

26
C9H11F4NO
C 1.696 0.877 -1.713
C 0.295 0.277 -1.560
C -0.690 1.050 -2.443
C 0.325 -1.185 -2.000
C -0.139 0.385 -0.123
N -0.502 -0.694 0.660
C -0.856 -0.266 1.900
O -1.305 -1.182 2.823
C -0.389 -1.585 3.738
F 0.690 -2.115 3.163
F -0.961 -2.503 4.491
F 0.022 -0.589 4.514
C -0.744 1.095 1.977
C -0.288 1.477 0.693
F -0.046 2.742 0.323
H 1.705 1.920 -1.400
H 2.011 0.827 -2.756
H 2.418 0.331 -1.106
H -0.378 0.999 -3.488
H -0.731 2.097 -2.148
H -1.693 0.632 -2.361
H 1.032 -1.767 -1.406
H 0.643 -1.244 -3.040
H -0.662 -1.646 -1.933
H -0.499 -1.653 0.369
H -0.953 1.721 2.824

**CC(C)(C)c1c(Br)cccc1Oc1cccc(CC(F)(F)F)c1, C18H18BrF3O**

Vibrational wavenumbers, cm⁻¹: 13, 19, 26, 44, 51, 85, 87, 93, 169, 175, 192, 198, 206, 217, 235, 238, 266, 298, 311, 313, 360, 373, 380, 403, 422, 424, 426, 453, 515, 518, 531, 541, 567, 568, 573, 602, 606, 663, 682, 713, 727, 753, 768, 802, 822, 849, 854, 886, 893, 909, 920, 928, 949, 950, 969, 987, 991, 991, 1016, 1052, 1058, 1084, 1097, 1120, 1130, 1152, 1177, 1179, 1188, 1197, 1236, 1241, 1246, 1278, 1282, 1289, 1293, 1302, 1335, 1353, 1394, 1404, 1407, 1437, 1453, 1470, 1480, 1483, 1487, 1495, 1500, 1510, 1523, 1529, 1535, 1603, 1632, 1646, 1654, 3036, 3039, 3045, 3077, 3102, 3104, 3116, 3134, 3150, 3166, 3173, 3186, 3193, 3195, 3199, 3207, 3212, 3219
Zero-point energy: 201.6 kcal/mol
Entropy at 298.15 K (vibrations below 60 cm^-1 counted as 60): 638.9 J/(mol K)
Rotational constants (GHz): 0.311, 0.130, 0.114

41
C18H18BrF3O
C -1.525 -0.936 2.015
C -1.258 -1.845 0.805
C -1.814 -3.263 1.014
C -2.102 -1.258 -0.335
C 0.261 -1.927 0.539
C 1.174 -2.482 1.468
Br 0.701 -3.152 3.193
C 2.541 -2.595 1.239
C 3.089 -2.150 0.047
C 2.250 -1.584 -0.891
C 0.887 -1.475 -0.640
O 0.163 -0.909 -1.677
C 0.175 0.456 -1.775
C -0.358 0.987 -2.946
C -0.413 2.363 -3.104
C 0.058 3.211 -2.105
C 0.585 2.675 -0.936
C 1.066 3.573 0.171
C -0.015 3.894 1.173
F -1.041 4.545 0.616
F -0.509 2.792 1.750
F 0.463 4.672 2.153
C 0.645 1.291 -0.768
H -1.218 0.086 1.786
H -1.016 -1.252 2.918
H -2.597 -0.924 2.218
H -2.880 -3.194 1.233
H -1.341 -3.806 1.824
H -1.696 -3.842 0.098
H -3.144 -1.318 -0.016
H -1.883 -0.210 -0.524
H -2.000 -1.814 -1.263
H 3.165 -3.035 2.002
H 4.148 -2.245 -0.138
H 2.620 -1.212 -1.836
H -0.719 0.314 -3.710
H -0.822 2.778 -4.014
H 0.010 4.283 -2.232
H 1.880 3.110 0.727
H 1.421 4.524 -0.222
H 1.049 0.873 0.143

**CC(C)(C)c1c(C(=O)N[C@@H]2CCCCN2)ccc2c1CCCC2, C20H30N2O**

Vibrational wavenumbers, cm⁻¹: 18, 26, 34, 57, 74, 96, 103, 126, 139, 158, 170, 212, 228, 232, 243, 264, 274, 289, 302, 328, 336, 349, 358, 367, 377, 401, 438, 442, 456, 460, 490, 499, 506, 525, 551, 571, 596, 624, 648, 668, 771, 776, 801, 803, 818, 832, 839, 856, 861, 873, 894, 907, 928, 931, 946, 948, 949, 960, 971, 975, 998, 1021, 1041, 1051, 1059, 1074, 1089, 1096, 1108, 1136, 1155, 1159, 1161, 1169, 1174, 1180, 1197, 1210, 1222, 1238, 1245, 1247, 1265, 1272, 1289, 1294, 1300, 1308, 1315, 1355, 1355, 1363, 1371, 1373, 1382, 1386, 1388, 1393, 1401, 1402, 1426, 1430, 1436, 1478, 1479, 1482, 1488, 1489, 1491, 1495, 1497, 1498, 1501, 1506, 1510, 1513, 1516, 1526, 1532, 1552, 1603, 1637, 1730, 2948, 2991, 3017, 3023, 3026, 3029, 3030, 3036, 3040, 3040, 3044, 3051, 3067, 3082, 3084, 3087, 3088, 3093, 3100, 3101, 3108, 3116, 3120, 3134, 3163, 3168, 3173, 3191, 3503, 3620
Zero-point energy: 297.4 kcal/mol
Entropy at 298.15 K (vibrations below 60 cm^-1 counted as 60): 638.8 J/(mol K)
Rotational constants (GHz): 0.498, 0.136, 0.124

53
C20H30N2O
C -1.015 0.802 2.127
C -0.132 1.721 1.273
C 1.325 1.497 1.713
C -0.410 3.197 1.631
C -0.344 1.450 -0.241
C 0.568 0.667 -0.972
C 1.621 -0.257 -0.423
O 2.818 -0.088 -0.578
N 1.106 -1.365 0.176
C 1.938 -2.460 0.622
C 2.235 -3.448 -0.497
C 3.016 -4.645 0.033
C 2.270 -5.279 1.202
C 1.988 -4.233 2.266
N 1.214 -3.132 1.692
C 0.504 0.583 -2.365
C -0.504 1.214 -3.055
C -1.502 1.897 -2.363
C -1.436 2.016 -0.966
C -2.585 2.736 -0.279
C -3.872 2.730 -1.090
C -3.605 3.342 -2.452
C -2.639 2.444 -3.203
H -0.721 -0.240 1.996
H -2.071 0.886 1.878
H -0.896 1.054 3.183
H 1.608 0.450 1.737
H 1.434 1.874 2.730
H 2.028 2.031 1.075
H 0.008 3.866 0.878
H 0.073 3.423 2.581
H -1.462 3.425 1.750
H 0.119 -1.546 0.091
H 2.883 -2.017 0.961
H 2.787 -2.926 -1.279
H 1.281 -3.781 -0.913
H 3.181 -5.372 -0.762
H 4.001 -4.314 0.372
H 1.321 -5.694 0.853
H 2.851 -6.094 1.635
H 2.946 -3.882 2.679
H 1.411 -4.661 3.085
H 1.014 -2.451 2.415
H 1.257 0.007 -2.885
H -0.549 1.155 -4.135
H -2.312 3.778 -0.100
H -2.774 2.293 0.695
H -4.639 3.286 -0.549
H -4.238 1.706 -1.212
H -4.523 3.466 -3.026
H -3.171 4.336 -2.315
H -2.214 2.963 -4.064
H -3.191 1.590 -3.605

**CC(C)(C)c1c(/C=N\O)cnnc1S(N)(=O)=O, C9H14N4O3S**

Vibrational wavenumbers, cm⁻¹: 34, 52, 69, 99, 120, 153, 164, 182, 206, 225, 244, 260, 263, 271, 295, 308, 321, 349, 373, 386, 428, 440, 457, 464, 507, 538, 553, 590, 599, 604, 645, 712, 767, 787, 826, 865, 889, 894, 914, 942, 951, 959, 965, 981, 1051, 1059, 1083, 1114, 1136, 1191, 1215, 1232, 1241, 1254, 1290, 1326, 1332, 1381, 1402, 1407, 1417, 1418, 1442, 1483, 1491, 1504, 1517, 1521, 1538, 1551, 1583, 1610, 1692, 3033, 3046, 3054, 3102, 3115, 3124, 3144, 3156, 3184, 3197, 3210, 3528, 3634, 3834
Zero-point energy: 152.2 kcal/mol
Entropy at 298.15 K (vibrations below 60 cm^-1 counted as 60): 544.6 J/(mol K)
Rotational constants (GHz): 0.731, 0.339, 0.265

31
C9H14N4O3S
C -1.929 0.151 1.242
C -0.619 -0.587 0.936
C -0.924 -2.046 0.570
C 0.233 -0.657 2.216
C 0.138 0.155 -0.178
C 1.036 1.190 0.099
C 1.164 1.902 1.393
N 2.236 2.097 2.060
O 3.324 1.423 1.504
C 1.848 1.689 -0.929
N 1.815 1.267 -2.180
N 0.861 0.399 -2.495
C 0.053 -0.106 -1.574
S -1.210 -1.098 -2.415
N -1.254 -0.531 -3.933
O -2.470 -0.765 -1.832
O -0.735 -2.437 -2.481
H -2.582 0.162 0.372
H -1.741 1.179 1.556
H -2.443 -0.358 2.057
H -0.039 -2.560 0.198
H -1.719 -2.146 -0.158
H -1.255 -2.556 1.474
H 0.284 0.285 2.754
H 1.249 -0.990 2.004
H -0.225 -1.379 2.889
H 0.292 2.385 1.813
H 4.037 1.651 2.105
H 2.576 2.457 -0.714
H -0.346 -0.569 -4.377
H -1.655 0.396 -3.979

**CC(C)(C)c1c(N)ccnc1CO, C10H16N2O**

Vibrational wavenumbers, cm⁻¹: 31, 100, 140, 176, 184, 204, 228, 260, 283, 314, 317, 360, 378, 393, 399, 422, 454, 518, 536, 551, 560, 585, 599, 625, 705, 779, 799, 836, 865, 940, 947, 958, 975, 975, 1037, 1052, 1058, 1079, 1117, 1139, 1162, 1221, 1236, 1260, 1273, 1300, 1301, 1339, 1342, 1407, 1410, 1426, 1440, 1484, 1486, 1491, 1497, 1504, 1512, 1520, 1529, 1550, 1616, 1634, 1674, 3033, 3034, 3041, 3050, 3086, 3104, 3107, 3115, 3118, 3164, 3173, 3174, 3191, 3593, 3605, 3709
Zero-point energy: 158.4 kcal/mol
Entropy at 298.15 K (vibrations below 60 cm^-1 counted as 60): 459.0 J/(mol K)
Rotational constants (GHz): 1.005, 0.770, 0.487

29
C10H16N2O
C 0.431 -0.000 -2.295
C -0.518 0.121 -1.085
C -1.530 -1.009 -1.316
C -1.337 1.423 -1.125
C 0.287 0.048 0.230
C 1.384 0.925 0.418
N 1.771 1.904 -0.488
C 2.190 0.801 1.556
C 1.876 -0.136 2.505
N 0.795 -0.906 2.405
C 0.018 -0.812 1.323
C -1.215 -1.707 1.476
O -1.254 -2.321 2.735
H 0.868 -0.999 -2.308
H -0.148 0.122 -3.211
H 1.250 0.708 -2.311
H -1.949 -0.874 -2.314
H -2.359 -0.996 -0.616
H -1.053 -1.987 -1.295
H -0.758 2.326 -0.941
H -2.115 1.391 -0.362
H -1.820 1.528 -2.098
H 2.344 2.623 -0.081
H 1.062 2.278 -1.090
H 3.051 1.446 1.678
H 2.487 -0.268 3.388
H -1.227 -2.475 0.704
H -2.112 -1.096 1.357
H -0.422 -2.056 3.160